Reaction thermochemistry (calculated, isolated molecules, 298.15 K, ±0.03 eV)

reaction: type; reaction enthalpy (eV)
COc1nccc(C=O)n1 + ClCl (chlorine) -> COc1nc(Cl)cc(C=O)n1 + Cl (hydrogen chloride): chlorination of the aromatic ring; -1.313
c1ccc(CC2=NOCC2)cc1 + ClCl (chlorine) -> ClC1CC(Cc2ccccc2)=NO1 + Cl (hydrogen chloride): chlorination of a saturated carbon; -1.437
C=CCC(=O)N(C)CC=O + OO (hydrogen peroxide) -> C=CCC(=O)N(C)CC(=O)O + O (water): oxidation of the C(=O)-H group with hydrogen peroxide; -3.858